**Bonds broken and formed (computed, isolated molecules, 298.15 K, bond dissociation enthalpies in kcal/mol, from a machine-learned potential, ±0.6 kcal/mol)**

CC(=O)ON1CCC(C(N)=O)CC1 + chloromethane, CCl → CON1CCC(C(N)=O)CC1 + acetyl chloride, CC(=O)Cl
Broken: O-C in CC(=O)ON1CCC(C(N)=O)CC1 66.5, C-Cl in chloromethane, CCl 83.6
Formed: O-C in CON1CCC(C(N)=O)CC1 54.5, C-Cl in acetyl chloride, CC(=O)Cl 84.2
ΔH = 150.1 - 138.7 = 11.4 kcal/mol